**Enthalpies of homolysis (calculated, isolated molecules, 298.15 K, machine-learned potential, ±0.6 kcal/mol)**

C=CC(OCC=CP(C)C)C(=O)O

bond	radicals formed	enthalpy of homolysis (kcal/mol)
C-O	C=C[CH]C(=O)O + CP(C)C=CC[O]	67.2
C-P	C=CC(OCC=C[P]C)C(=O)O + methyl radical ([CH3])	71.7
C-O	C=CC([O])C(=O)O + [CH2]C=CP(C)C	72.8
C-C	C=C[CH]OCC=CP(C)C + O=[C]O	73.1
C-H	C=C[C](OCC=CP(C)C)C(=O)O + hydrogen atom ([H])	78.9
C-H	C=CC(O[CH]C=CP(C)C)C(=O)O + hydrogen atom ([H])	83.3
C-P	[CH]=CCOC(C=C)C(=O)O + C[P]C	86.6
C-C	vinyl radical ([CH]=C) + CP(C)C=CCO[CH]C(=O)O	89.9
C-H	[CH2]P(C)C=CCOC(C=C)C(=O)O + hydrogen atom ([H])	98.9
C-C	[CH2]OC(C=C)C(=O)O + [CH]=CP(C)C	99.1
C-H	C=CC(OCC=[C]P(C)C)C(=O)O + hydrogen atom ([H])	102.0
C-H	C=CC(OC[C]=CP(C)C)C(=O)O + hydrogen atom ([H])	108.2
C-O	C=CC([C]=O)OCC=CP(C)C + hydroxyl radical ([OH])	108.7
O-H	C=CC(OCC=CP(C)C)C([O])=O + hydrogen atom ([H])	110.4
C-H	C=[C]C(OCC=CP(C)C)C(=O)O + hydrogen atom ([H])	111.0
C-H	[CH]=CC(OCC=CP(C)C)C(=O)O + hydrogen atom ([H])	112.6

C=CC(OCC=CP(C)C)OC(F)(F)F

bond	radicals formed	enthalpy of homolysis (kcal/mol)
C-P	C=CC(OCC=C[P]C)OC(F)(F)F + methyl radical ([CH3])	70.2
C-O	C=CC([O])OC(F)(F)F + [CH2]C=CP(C)C	71.9
C-O	C=C[CH]OC(F)(F)F + CP(C)C=CC[O]	76.6
C-H	C=CC(O[CH]C=CP(C)C)OC(F)(F)F + hydrogen atom ([H])	82.5
C-P	[CH]=CCOC(C=C)OC(F)(F)F + C[P]C	85.4
C-O	C=C[CH]OCC=CP(C)C + [O]C(F)(F)F	85.6
C-H	C=C[C](OCC=CP(C)C)OC(F)(F)F + hydrogen atom ([H])	86.9
C-H	[CH2]P(C)C=CCOC(C=C)OC(F)(F)F + hydrogen atom ([H])	97.9
C-C	[CH2]OC(C=C)OC(F)(F)F + [CH]=CP(C)C	98.7
C-C	vinyl radical ([CH]=C) + CP(C)C=CCO[CH]OC(F)(F)F	100.3
C-H	C=CC(OCC=[C]P(C)C)OC(F)(F)F + hydrogen atom ([H])	101.7
C-O	C=CC([O])OCC=CP(C)C + F[C](F)F	103.1
C-H	C=CC(OC[C]=CP(C)C)OC(F)(F)F + hydrogen atom ([H])	107.7
C-H	C=[C]C(OCC=CP(C)C)OC(F)(F)F + hydrogen atom ([H])	111.8
C-H	[CH]=CC(OCC=CP(C)C)OC(F)(F)F + hydrogen atom ([H])	112.2
C-F	C=CC(OCC=CP(C)C)O[C](F)F + fluorine atom ([F])	127.9

C=CC(OCC=CS(C)(=O)=O)C1CC1

bond	radicals formed	enthalpy of homolysis (kcal/mol)
C-S	C=CC(OCC=C[S](=O)=O)C1CC1 + methyl radical ([CH3])	72.0
C-O	C=C[CH]C1CC1 + CS(=O)(=O)C=CC[O]	72.2
C-O	C=CC([O])C1CC1 + [CH2]C=CS(C)(=O)=O	72.8
C-H	C=CC(O[CH]C=CS(C)(=O)=O)C1CC1 + hydrogen atom ([H])	79.2
C-C	C=C[CH]OCC=CS(C)(=O)=O + [CH]1CC1	81.9
C-H	C=C[C](OCC=CS(C)(=O)=O)C1CC1 + hydrogen atom ([H])	82.1
C-S	[CH]=CCOC(C=C)C1CC1 + C[S](=O)=O	82.6
C-C	vinyl radical ([CH]=C) + CS(=O)(=O)C=CCO[CH]C1CC1	95.8
C-C	[CH2]OC(C=C)C1CC1 + [CH]=CS(C)(=O)=O	99.4
C-H	[CH2]S(=O)(=O)C=CCOC(C=C)C1CC1 + hydrogen atom ([H])	104.3
C-H	C=CC(OCC=CS(C)(=O)=O)[C]1CC1 + hydrogen atom ([H])	108.0
C-H	C=CC(OCC=CS(C)(=O)=O)C1[CH]C1 + hydrogen atom ([H])	109.1
C-H	C=[C]C(OCC=CS(C)(=O)=O)C1CC1 + hydrogen atom ([H])	109.3
C-H	C=CC(OC[C]=CS(C)(=O)=O)C1CC1 + hydrogen atom ([H])	110.5
C-H	[CH]=CC(OCC=CS(C)(=O)=O)C1CC1 + hydrogen atom ([H])	111.5
C-H	C=CC(OCC=[C]S(C)(=O)=O)C1CC1 + hydrogen atom ([H])	113.2

C=CC(OCC=CS(C)=O)c1ccc(OC)cc1

bond	radicals formed	enthalpy of homolysis (kcal/mol)
C-S	C=CC(OCC=C[S]=O)c1ccc(OC)cc1 + methyl radical ([CH3])	51.2
C-O	C=CC(OCC=CS(C)=O)c1ccc([O])cc1 + methyl radical ([CH3])	64.8
C-O	C=C[CH]c1ccc(OC)cc1 + CS(=O)C=CC[O]	65.1
C-S	[CH]=CCOC(C=C)c1ccc(OC)cc1 + C[S]=O	65.6
C-O	C=CC([O])c1ccc(OC)cc1 + [CH2]C=CS(C)=O	72.3
C-H	C=C[C](OCC=CS(C)=O)c1ccc(OC)cc1 + hydrogen atom ([H])	77.3
C-H	C=CC(O[CH]C=CS(C)=O)c1ccc(OC)cc1 + hydrogen atom ([H])	80.1
C-C	C=C[CH]OCC=CS(C)=O + COc1cc[c]cc1	86.1
C-C	vinyl radical ([CH]=C) + COc1ccc([CH]OCC=CS(C)=O)cc1	86.1
C-H	[CH2]Oc1ccc(C(C=C)OCC=CS(C)=O)cc1 + hydrogen atom ([H])	97.6
C-C	[CH2]OC(C=C)c1ccc(OC)cc1 + [CH]=CS(C)=O	98.6
C-O	C=CC(OCC=CS(C)=O)c1cc[c]cc1 + methoxy radical (C[O])	101.7
C-H	[CH2]S(=O)C=CCOC(C=C)c1ccc(OC)cc1 + hydrogen atom ([H])	102.2
C-H	C=CC(OCC=[C]S(C)=O)c1ccc(OC)cc1 + hydrogen atom ([H])	109.6
C-H	C=[C]C(OCC=CS(C)=O)c1ccc(OC)cc1 + hydrogen atom ([H])	110.1
C-H	C=CC(OC[C]=CS(C)=O)c1ccc(OC)cc1 + hydrogen atom ([H])	110.6
C-H	[CH]=CC(OCC=CS(C)=O)c1ccc(OC)cc1 + hydrogen atom ([H])	111.3
C-H	C=CC(OCC=CS(C)=O)c1c[c]c(OC)cc1 + hydrogen atom ([H])	112.4
C-H	C=CC(OCC=CS(C)=O)c1[c]cc(OC)cc1 + hydrogen atom ([H])	112.6

C=CC(OCC=CS)P(C)C

bond	radicals formed	enthalpy of homolysis (kcal/mol)
C-P	C=C[CH]OCC=CS + C[P]C	54.4
C-O	C=CC([O])P(C)C + [CH2]C=CS	58.3
C-O	C=C[CH]P(C)C + [O]CC=CS	70.0
C-P	C=CC(OCC=CS)[P]C + methyl radical ([CH3])	75.4
C-H	C=CC(O[CH]C=CS)P(C)C + hydrogen atom ([H])	78.6
S-H	C=CC(OCC=C[S])P(C)C + hydrogen atom ([H])	79.6
C-H	C=C[C](OCC=CS)P(C)C + hydrogen atom ([H])	82.8
C-S	[CH]=CCOC(C=C)P(C)C + sulfanyl radical ([SH])	87.2
C-C	vinyl radical ([CH]=C) + CP(C)[CH]OCC=CS	93.6
C-C	[CH2]OC(C=C)P(C)C + [CH]=CS	97.9
C-H	[CH2]P(C)C(C=C)OCC=CS + hydrogen atom ([H])	98.6
C-H	C=CC(OCC=[C]S)P(C)C + hydrogen atom ([H])	105.1
C-H	C=CC(OC[C]=CS)P(C)C + hydrogen atom ([H])	108.8
C-H	C=[C]C(OCC=CS)P(C)C + hydrogen atom ([H])	109.0
C-H	[CH]=CC(OCC=CS)P(C)C + hydrogen atom ([H])	112.0

C=CC(OCC=CS)c1ccccc1

bond	radicals formed	enthalpy of homolysis (kcal/mol)
C-O	C=C[CH]c1ccccc1 + [O]CC=CS	66.1
C-O	C=CC([O])c1ccccc1 + [CH2]C=CS	70.5
C-H	C=C[C](OCC=CS)c1ccccc1 + hydrogen atom ([H])	77.2
C-H	C=CC(O[CH]C=CS)c1ccccc1 + hydrogen atom ([H])	80.3
S-H	C=CC(OCC=C[S])c1ccccc1 + hydrogen atom ([H])	80.9
C-C	C=C[CH]OCC=CS + phenyl radical ([c]1ccccc1)	85.8
C-C	vinyl radical ([CH]=C) + SC=CCO[CH]c1ccccc1	86.3
C-S	[CH]=CCOC(C=C)c1ccccc1 + sulfanyl radical ([SH])	87.9
C-C	[CH2]OC(C=C)c1ccccc1 + [CH]=CS	98.9
C-H	C=CC(OCC=[C]S)c1ccccc1 + hydrogen atom ([H])	106.7
C-H	C=CC(OC[C]=CS)c1ccccc1 + hydrogen atom ([H])	108.0
C-H	C=[C]C(OCC=CS)c1ccccc1 + hydrogen atom ([H])	110.1
C-H	[CH]=CC(OCC=CS)c1ccccc1 + hydrogen atom ([H])	111.7
C-H	C=CC(OCC=CS)c1c[c]ccc1 + hydrogen atom ([H])	112.5
C-H	C=CC(OCC=CS)c1cc[c]cc1 + hydrogen atom ([H])	112.8
C-H	C=CC(OCC=CS)c1[c]cccc1 + hydrogen atom ([H])	112.9